## Conformers (computed, isolated molecules, atoms numbered as in the SMILES, hydrogens last, machine-learned potential, ±0.4 kJ/mol)

### C[Si](C)(C)[C@]1(Nc2conn2)CS[C@]2(S)CCC[C@H]2C1

conformer: shape | energy above the lowest (kJ/mol)
1: C1-Si2-C5-N6 78°; Si2-C5-N6-C7 -62°; C5-N6-C7-C8 -69°; S13-C14-S15-H34 -64°; Si2 on C5 axial; N6 on C5 equatorial; S15 on C14 axial; C16 on C14 equatorial; C18 on C19 equatorial | 0.0
2: C1-Si2-C5-N6 159°; Si2-C5-N6-C7 67°; C5-N6-C7-C8 70°; S13-C14-S15-H34 -60°; Si2 on C5 axial; N6 on C5 equatorial; S15 on C14 axial; C16 on C14 equatorial; C18 on C19 equatorial | 3.0
3: C1-Si2-C5-N6 43°; Si2-C5-N6-C7 -180°; C5-N6-C7-C8 -86°; S13-C14-S15-H34 55°; Si2 on C5 axial; N6 on C5 equatorial; S15 on C14 axial; C16 on C14 equatorial; C18 on C19 equatorial | 4.8
4: C1-Si2-C5-N6 143°; Si2-C5-N6-C7 76°; C5-N6-C7-C8 139°; S13-C14-S15-H34 -173° | 7.4
5: C1-Si2-C5-N6 -62°; Si2-C5-N6-C7 -93°; C5-N6-C7-C8 -148°; S13-C14-S15-H34 -176° | 9.4

### C[Si](C)(C)[C@]1(Nc2conn2)CS[C@@]2(S)CCC[C@H]2C1

1: C1-Si2-C5-N6 84°; Si2-C5-N6-C7 -67°; C5-N6-C7-C8 -103°; S13-C14-S15-H34 57° | 0.0
2: C1-Si2-C5-N6 -107°; Si2-C5-N6-C7 77°; C5-N6-C7-C8 147°; S13-C14-S15-H34 56° | 3.4
3: C1-Si2-C5-N6 15°; Si2-C5-N6-C7 76°; C5-N6-C7-C8 152°; S13-C14-S15-H34 -164° | 6.9
4: C1-Si2-C5-N6 64°; Si2-C5-N6-C7 -169°; C5-N6-C7-C8 -20°; S13-C14-S15-H34 60° | 8.1
5: C1-Si2-C5-N6 84°; Si2-C5-N6-C7 -67°; C5-N6-C7-C8 -103°; S13-C14-S15-H34 -59° | 8.3